Geometry and vibrations of C[C@H](CN(C#N)[Si](C)(C)C)O[C@H]1O[C@@H](C(N)=O)[C@@H](P(C)C)[C@@H]1N, C14H29N4O3PSi (calculated, gas phase, Å, at the energy minimum)

Harmonic vibrations (cm^-1): 16, 25, 38, 40, 56, 63, 76, 79, 89, 104, 121, 138, 143, 146, 163, 167, 174, 179, 182, 196, 201, 209, 218, 223, 235, 238, 250, 258, 270, 279, 288, 307, 310, 358, 369, 393, 397, 405, 454, 478, 488, 522, 537, 546, 579, 633, 640, 662, 677, 689, 700, 706, 709, 734, 735, 767, 774, 788, 813, 832, 864, 871, 872, 879, 880, 898, 902, 918, 932, 942, 972, 979, 1022, 1047, 1053, 1072, 1094, 1117, 1124, 1134, 1159, 1168, 1192, 1207, 1220, 1259, 1291, 1292, 1296, 1300, 1306, 1320, 1326, 1332, 1339, 1340, 1361, 1370, 1394, 1409, 1411, 1414, 1418, 1450, 1456, 1460, 1463, 1464, 1468, 1473, 1475, 1481, 1487, 1490, 1495, 1500, 1511, 1640, 1662, 1753, 2264, 2996, 3015, 3026, 3027, 3027, 3032, 3037, 3038, 3041, 3051, 3072, 3105, 3108, 3109, 3112, 3112, 3115, 3115, 3119, 3119, 3120, 3121, 3133, 3134, 3148, 3483, 3545, 3571, 3703
Zero-point energy: 272.9 kcal/mol
Entropy at 298.15 K (vibrations below 60 cm^-1 counted as 60): 775.5 J/(mol K)
Rotational constants (GHz): 0.389, 0.131, 0.116

52
C[C@H](CN(C#N)[Si](C)(C)C)O[C@H]1O[C@@H](C(N)=O)[C@@H](P(C)C)[C@@H]1N C14H29N4O3PSi
O -2.050 -1.006 0.020
H -0.964 -1.067 2.405
H -3.306 -1.494 -1.518
H -2.280 1.339 0.299
H 3.670 1.588 0.233
N 1.240 -3.222 2.829
O -4.338 0.740 -2.025
H 0.579 -0.086 4.143
C -0.682 -0.632 0.081
H 1.123 -0.503 -2.708
H -1.804 0.573 4.108
C 2.899 1.376 0.977
H 3.845 -2.550 1.091
H -1.727 2.121 -4.792
C -2.871 -0.800 -4.607
H -0.101 -1.508 0.372
H -0.397 0.969 -1.287
N 1.702 -0.789 2.502
H -1.426 1.893 2.992
H 4.196 0.652 3.867
H 4.696 -1.024 3.625
H -1.087 2.222 -3.161
N 1.040 -0.561 -1.699
O -0.508 0.400 1.022
Si 3.232 -0.270 1.785
C -0.652 -0.020 2.386
H 2.921 2.192 1.702
P -1.329 -0.074 -3.930
H -2.978 -0.481 -5.643
C -3.402 0.589 -1.256
H -3.748 -0.491 -4.039
C -0.291 -0.122 -1.305
C 1.463 -2.089 2.683
H -2.811 1.850 -3.416
C 3.712 -1.594 0.583
H -3.526 2.384 -0.332
C -1.376 -0.723 -2.196
C -2.598 -0.708 -1.264
N -2.990 1.537 -0.388
H 1.744 0.055 -1.314
H 1.053 1.135 2.956
H -2.789 -1.887 -4.601
H 1.925 1.395 0.488
H -2.667 0.698 2.573
H 4.658 -1.339 0.102
H 2.954 -1.727 -0.190
C 0.695 0.112 3.076
H 5.462 0.270 2.701
C -1.803 1.695 -3.792
H -1.118 -1.782 -2.316
C -1.703 0.840 3.057
C 4.514 -0.075 3.118